Conformers, computed (isolated molecules, atoms numbered as in the SMILES, hydrogens last, machine-learned potential, ±0.4 kJ/mol):

**O=C(N[C@@]12CCCS[C@H]1CCCSC2)c1ncn[nH]1**

| conformer | shape | energy above the lowest (kJ/mol) |
| --- | --- | --- |
| 1 | O1-C2-N3-C4 0°; C2-N3-C4-C5 69°; O1-C2-C15-N16 -178°; N3 on C4 axial; C14 on C4 equatorial; C10 on C9 equatorial | 0.0 |
| 2 | O1-C2-N3-C4 7°; C2-N3-C4-C5 64°; O1-C2-C15-N16 -179°; N3 on C4 axial; C14 on C4 equatorial; C10 on C9 equatorial | 0.3 |
| 3 | O1-C2-N3-C4 5°; C2-N3-C4-C5 62°; O1-C2-C15-N16 -176° | 6.7 |
| 4 | O1-C2-N3-C4 1°; C2-N3-C4-C5 65°; O1-C2-C15-N16 -179°; N3 on C4 axial; C14 on C4 equatorial; C10 on C9 equatorial | 12.4 |
| 5 | O1-C2-N3-C4 -3°; C2-N3-C4-C5 67°; O1-C2-C15-N16 -179° | 16.2 |

**CSC[C@@H](CN)CCl**

| conformer | shape | energy above the lowest (kJ/mol) |
| --- | --- | --- |
| 1 | C1-S2-C3-C4 -69°; S2-C3-C4-C5 173°; C3-C4-C5-N6 178°; C4-C5-N6-H17 162°; C3-C4-C7-Cl8 -67° | 0.0 |
| 2 | C1-S2-C3-C4 71°; S2-C3-C4-C5 68°; C3-C4-C5-N6 68°; C4-C5-N6-H17 88°; C3-C4-C7-Cl8 -180° | 1.3 |
| 3 | C1-S2-C3-C4 175°; S2-C3-C4-C5 54°; C3-C4-C5-N6 53°; C4-C5-N6-H17 163°; C3-C4-C7-Cl8 61° | 2.8 |
| 4 | C1-S2-C3-C4 -98°; S2-C3-C4-C5 -63°; C3-C4-C5-N6 -170°; C4-C5-N6-H17 -170°; C3-C4-C7-Cl8 64° | 2.9 |
| 5 | C1-S2-C3-C4 -179°; S2-C3-C4-C5 65°; C3-C4-C5-N6 175°; C4-C5-N6-H17 158°; C3-C4-C7-Cl8 -67° | 4.5 |

**O=C(O)CCOCOCC(=O)O**

| conformer | shape | energy above the lowest (kJ/mol) |
| --- | --- | --- |
| 1 | O1-C2-O3-H13 1°; O1-C2-C4-C5 32°; C2-C4-C5-O6 69°; C4-C5-O6-C7 176°; C5-O6-C7-O8 -75° | 0.0 |
| 2 | O1-C2-O3-H13 0°; O1-C2-C4-C5 5°; C2-C4-C5-O6 -176°; C4-C5-O6-C7 -169°; C5-O6-C7-O8 75° | 1.1 |
| 3 | O1-C2-O3-H13 0°; O1-C2-C4-C5 -19°; C2-C4-C5-O6 -68°; C4-C5-O6-C7 174°; C5-O6-C7-O8 -63° | 5.0 |
| 4 | O1-C2-O3-H13 -176°; O1-C2-C4-C5 132°; C2-C4-C5-O6 66°; C4-C5-O6-C7 -179°; C5-O6-C7-O8 65°; hydrogen bond O3-H···O6 1.84 Å | 8.6 |
| 5 | O1-C2-O3-H13 0°; O1-C2-C4-C5 3°; C2-C4-C5-O6 -177°; C4-C5-O6-C7 -180°; C5-O6-C7-O8 70°; hydrogen bond O12-H···O8 1.98 Å | 9.6 |

**C=C(C#N)/C=C/F**

| conformer | shape | energy above the lowest (kJ/mol) |
| --- | --- | --- |
| 1 | C1-C2-C5-C6 180° | 0.0 |
| 2 | C1-C2-C5-C6 -41° | 13.7 |

**C=C(C#N)/C=C\F**

| conformer | shape | energy above the lowest (kJ/mol) |
| --- | --- | --- |
| 1 | C1-C2-C5-C6 180° | 0.0 |
| 2 | C1-C2-C5-C6 1° | 0.0 |

**NS(=O)(=O)Cc1ccc(Oc2nonc2C(F)(F)F)c2ocnc12**

| conformer | shape | energy above the lowest (kJ/mol) |
| --- | --- | --- |
| 1 | H25-N1-S2-O3 -1°; N1-S2-C5-C6 57°; S2-C5-C6-C7 74°; C8-C9-O10-C11 -121°; C9-O10-C11-N12 7° | 0.0 |
| 2 | H25-N1-S2-O3 -134°; N1-S2-C5-C6 57°; S2-C5-C6-C7 72°; C8-C9-O10-C11 121°; C9-O10-C11-N12 -7° | 0.6 |
| 3 | H25-N1-S2-O3 1°; N1-S2-C5-C6 176°; S2-C5-C6-C7 74°; C8-C9-O10-C11 122°; C9-O10-C11-N12 -9° | 3.5 |
| 4 | H25-N1-S2-O3 -134°; N1-S2-C5-C6 -176°; S2-C5-C6-C7 -73°; C8-C9-O10-C11 122°; C9-O10-C11-N12 -9° | 4.7 |